**Geometry and vibrations, computed (isolated molecules, Å, at the energy minimum)**

C(=N\[C@]12CCCC[C@H]1NCCC2)/c1ccncc1, C15H21N3:

39
C15H21N3
C -1.15 1.67 -0.55
H -0.63 -2.53 -2.47
H -1.72 1.43 -3.24
H 0.52 -2.11 -1.20
H -2.27 -0.96 -3.05
C -1.63 -0.48 0.72
H -3.44 1.06 -3.05
H 3.18 -0.48 -0.05
H -2.67 -0.39 0.41
C -2.47 1.01 -2.56
C 2.43 0.70 1.58
C -1.41 -2.69 -0.45
H -3.30 1.48 -0.64
C -1.29 -1.96 0.88
H 5.52 -0.43 0.81
C -0.53 -2.02 -1.50
H 4.45 1.84 4.05
H -1.95 -2.40 1.62
H -0.08 -0.09 -2.33
C -0.84 -0.54 -1.67
H 0.33 1.21 1.81
H -1.53 0.05 1.67
N 5.10 0.70 2.47
H -1.13 -3.73 -0.34
H -2.45 -2.66 -0.78
N -2.18 -0.38 -2.23
N 0.67 0.15 0.05
H -0.36 2.14 -1.14
C 4.14 1.33 3.15
C 3.43 0.04 0.86
C -0.75 0.21 -0.33
C -2.48 1.82 -1.27
H -0.27 -2.06 1.26
H -2.66 2.88 -1.50
H 2.07 1.88 3.35
H -1.18 2.19 0.41
C 1.03 0.71 1.14
C 4.73 0.07 1.34
C 2.80 1.35 2.75

Vibrational wavenumbers, cm⁻¹: 22, 46, 69, 96, 150, 161, 195, 202, 226, 243, 296, 334, 355, 366, 379, 385, 435, 454, 472, 494, 520, 560, 564, 616, 666, 676, 744, 751, 775, 824, 828, 852, 866, 880, 893, 895, 905, 922, 948, 974, 981, 996, 1006, 1008, 1016, 1030, 1038, 1063, 1072, 1082, 1100, 1110, 1146, 1153, 1165, 1182, 1190, 1214, 1228, 1231, 1251, 1264, 1275, 1301, 1308, 1331, 1345, 1352, 1356, 1370, 1379, 1381, 1381, 1391, 1394, 1400, 1421, 1442, 1475, 1482, 1486, 1492, 1494, 1498, 1505, 1511, 1529, 1606, 1645, 1693, 2927, 2932, 3017, 3024, 3027, 3031, 3039, 3042, 3046, 3068, 3075, 3078, 3083, 3090, 3094, 3099, 3170, 3177, 3188, 3214, 3522
Zero-point energy: 215.5 kcal/mol
Entropy at 298.15 K (vibrations below 60 cm^-1 counted as 60): 512.7 J/(mol K)
Rotational constants (GHz): 0.880, 0.220, 0.204

C#C[C@H](C)CBr, C5H7Br:

13
C5H7Br
C 0.39 -0.13 0.18
H 1.34 -0.51 0.55
H 0.33 -1.49 -1.51
C 0.28 1.36 0.49
C -0.69 -0.87 0.83
H -0.67 1.76 0.13
H 1.09 1.91 0.01
H 0.34 1.53 1.57
C 0.31 -0.42 -1.32
H -0.57 0.03 -1.77
H -2.40 -2.01 1.78
Br 1.84 0.31 -2.27
C -1.61 -1.48 1.33

Vibrational wavenumbers, cm⁻¹: 90, 131, 188, 221, 266, 355, 466, 520, 650, 659, 692, 819, 870, 948, 1055, 1087, 1147, 1220, 1257, 1342, 1354, 1415, 1480, 1506, 1507, 2170, 3049, 3055, 3103, 3131, 3143, 3174, 3462
Zero-point energy: 65.1 kcal/mol
Entropy at 298.15 K (vibrations below 60 cm^-1 counted as 60): 360.2 J/(mol K)
Rotational constants (GHz): 6.492, 0.982, 0.881